Tautomers (calculated, isolated molecules, 298.15 K, from a machine-learned potential, ±0.4 kcal/mol)

tautomer A,tautomer B,ΔH (A to B) (kcal/mol),ΔG (A to B) (kcal/mol)
COCC(C)=C(O)OC,COCC(C)C(=O)OC,-24.2,-24.2